**Conformers, computed (gas phase, atoms numbered as in the SMILES, hydrogens last, from a machine-learned potential, ±0.004 eV)**

C/N=C(\COC(F)(F)F)OC:

conformer	shape	ΔE (eV)
1	N2-C3-C4-O5 61°; C3-C4-O5-C6 -175°; C4-O5-C6-F7 -179°; N2-C3-O10-C11 0°	0.000
2	N2-C3-C4-O5 56°; C3-C4-O5-C6 80°; C4-O5-C6-F7 -60°; N2-C3-O10-C11 0°	0.010
3	N2-C3-C4-O5 126°; C3-C4-O5-C6 -83°; C4-O5-C6-F7 60°; N2-C3-O10-C11 -4°	0.053
4	N2-C3-C4-O5 -155°; C3-C4-O5-C6 86°; C4-O5-C6-F7 -54°; N2-C3-O10-C11 2°	0.064
5	N2-C3-C4-O5 -171°; C3-C4-O5-C6 -176°; C4-O5-C6-F7 -178°; N2-C3-O10-C11 0°	0.075

19
C/N=C(\COC(F)(F)F)OC conformer 1, 0.000 eV
C -0.235 0.716 1.963
N 0.056 1.346 0.688
C 0.357 0.632 -0.307
C 0.450 -0.870 -0.383
O -0.854 -1.388 -0.077
C -0.921 -2.723 -0.008
F -2.167 -3.062 0.261
F -0.131 -3.225 0.950
F -0.557 -3.315 -1.150
O 0.656 1.170 -1.506
C 0.609 2.595 -1.560
H 0.159 1.349 2.754
H 0.182 -0.286 2.077
H -1.314 0.649 2.095
H 1.172 -1.248 0.340
H 0.740 -1.167 -1.387
H 0.900 2.854 -2.572
H 1.295 3.026 -0.835
H -0.396 2.948 -1.342

19
C/N=C(\COC(F)(F)F)OC conformer 2, 0.010 eV
C -1.130 1.641 1.017
N -0.717 1.189 -0.298
C 0.282 0.427 -0.410
C 1.172 -0.124 0.682
O 0.437 -0.837 1.686
C 0.104 -2.097 1.369
F -0.666 -2.168 0.280
F 1.173 -2.864 1.133
F -0.561 -2.612 2.386
O 0.719 -0.004 -1.610
C -0.020 0.472 -2.734
H -1.976 1.044 1.357
H -1.465 2.672 0.935
H -0.352 1.586 1.781
H 1.935 -0.762 0.246
H 1.650 0.689 1.222
H 0.456 0.027 -3.600
H 0.020 1.558 -2.782
H -1.060 0.163 -2.660

19
C/N=C(\COC(F)(F)F)OC conformer 3, 0.053 eV
C -1.043 1.633 1.126
N -1.317 0.387 0.431
C -0.511 -0.052 -0.436
C 0.741 0.595 -0.978
O 1.896 -0.247 -0.864
C 2.499 -0.230 0.330
F 1.691 -0.619 1.324
F 2.941 0.991 0.663
F 3.532 -1.047 0.285
O -0.723 -1.218 -1.071
C -1.862 -1.955 -0.633
H -1.577 1.620 2.073
H -1.416 2.481 0.551
H 0.015 1.794 1.342
H 0.930 1.553 -0.504
H 0.618 0.745 -2.046
H -1.855 -2.870 -1.216
H -2.774 -1.390 -0.810
H -1.786 -2.172 0.430

19
C/N=C(\COC(F)(F)F)OC conformer 4, 0.064 eV
C 2.228 0.931 -0.268
N 1.294 0.472 0.749
C 0.322 -0.257 0.399
C 0.050 -0.776 -0.996
O -1.324 -1.077 -1.234
C -2.065 -0.037 -1.634
F -1.986 1.007 -0.802
F -1.694 0.417 -2.840
F -3.322 -0.426 -1.708
O -0.574 -0.722 1.277
C -0.374 -0.306 2.628
H 2.701 0.106 -0.805
H 1.745 1.586 -0.997
H 3.014 1.501 0.219
H 0.416 -0.071 -1.739
H 0.575 -1.719 -1.130
H -1.186 -0.756 3.188
H 0.589 -0.651 2.993
H -0.408 0.779 2.698

C/N=C(\COc1ccccc1)OC:

conformer	shape	ΔE (eV)
1	N2-C3-C4-O5 47°; C3-C4-O5-C6 66°; C4-O5-C6-C7 4°; N2-C3-O12-C13 1°	0.000
2	N2-C3-C4-O5 -61°; C3-C4-O5-C6 175°; C4-O5-C6-C7 6°; N2-C3-O12-C13 0°	0.045
3	N2-C3-C4-O5 -59°; C3-C4-O5-C6 174°; C4-O5-C6-C7 5°; N2-C3-O12-C13 0°	0.046
4	N2-C3-C4-O5 -74°; C3-C4-O5-C6 176°; C4-O5-C6-C7 4°; N2-C3-O12-C13 1°	0.071
5	N2-C3-C4-O5 159°; C3-C4-O5-C6 -70°; C4-O5-C6-C7 -178°; N2-C3-O12-C13 -3°	0.075

C/N=C(/C[Si](C)(C)C)OC:

conformer	shape	ΔE (eV)
1	N2-C3-C4-Si5 0°; C3-C4-Si5-C6 -63°; N2-C3-O9-C10 179°	0.000
2	N2-C3-C4-Si5 84°; C3-C4-Si5-C6 52°; N2-C3-O9-C10 168°	0.023
3	N2-C3-C4-Si5 -89°; C3-C4-Si5-C6 -53°; N2-C3-O9-C10 42°	0.147

C/N=C(/Cc1ccc(C(F)(F)F)cc1)OC:

conformer	shape	ΔE (eV)
1	N2-C3-C4-C5 104°; C3-C4-C5-C6 140°; C7-C8-C9-F10 149°; N2-C3-O15-C16 173°	0.000
2	N2-C3-C4-C5 104°; C3-C4-C5-C6 139°; C7-C8-C9-F10 84°; N2-C3-O15-C16 174°	0.001
3	N2-C3-C4-C5 0°; C3-C4-C5-C6 -90°; C7-C8-C9-F10 36°; N2-C3-O15-C16 180°	0.074
4	N2-C3-C4-C5 -1°; C3-C4-C5-C6 101°; C7-C8-C9-F10 105°; N2-C3-O15-C16 178°	0.075

C/N=C(/Cc1ccc(Cl)cc1)OC:

conformer	shape	ΔE (eV)
1	N2-C3-C4-C5 -104°; C3-C4-C5-C6 42°; N2-C3-O12-C13 -174°	0.000
2	N2-C3-C4-C5 0°; C3-C4-C5-C6 90°; N2-C3-O12-C13 179°	0.085

C/N=C(\Cc1ccc(Cl)cc1)OC:

conformer	shape	ΔE (eV)
1	N2-C3-C4-C5 -81°; C3-C4-C5-C6 116°; N2-C3-O12-C13 2°	0.000
2	N2-C3-C4-C5 78°; C3-C4-C5-C6 56°; N2-C3-O12-C13 0°	0.001
3	N2-C3-C4-C5 88°; C3-C4-C5-C6 77°; N2-C3-O12-C13 -2°	0.002
4	N2-C3-C4-C5 113°; C3-C4-C5-C6 113°; N2-C3-O12-C13 -2°	0.038
5	N2-C3-C4-C5 179°; C3-C4-C5-C6 -87°; N2-C3-O12-C13 0°	0.068